# Proton affinities, computed (gas phase, 298.15 K, ±2 kJ/mol)

## N=C(CC1CCC1)OCc1ccc([N+](=O)[O-])cc1

ion formed: atom, proton affinity (kJ/mol)
[NH2+]=C(CC1CCC1)OCc1ccc([N+](=O)[O-])cc1: N, 941.4
N=C(CC1CCC1)[OH+]Cc1ccc([N+](=O)[O-])cc1: O, 776.4

## CS(=O)(=O)C=NOC(=O)CC=O

CS(=O)(=O)C=NOC(=[OH+])CC=O: O, 834.3
CS(=O)(=[OH+])C=NOC(=O)CC=O: O, 829.6
CS(=O)(=O)C=[NH+]OC(=O)CC=O: N, 822.3

## C=CCCC(O)Br

C=CCCC([OH2+])Br: O, 786.4

## O=Cc1cccc(-c2ccccc2)c1

[OH+]=Cc1cccc(-c2ccccc2)c1: O, 840.2

## CC(C)C=C(O)CC(C)(C)C

CC(C)C=C([OH2+])CC(C)(C)C: O, 789.8

## C#CCNC(=O)C(N)C(C)=O

C#CCNC(=O)C([NH3+])C(C)=O: N, 919.1
C#CCNC(=[OH+])C(N)C(C)=O: O, 905.8

## C=CCNC=CC(F)(F)F

C=CC[NH2+]C=CC(F)(F)F: N, 856.4

## O=[N+]([O-])c1ccc(C=[O+][O-])cc1

O=[N+]([O-])c1ccc(C=[OH+2][O-])cc1: O, 622.5

## CSCOC(=O)CF

CSCOC(=[OH+])CF: O, 820.9
C[SH+]COC(=O)CF: S, 808.8

## O=C(O)c1cccc(NCF)c1

O=C(O)c1cccc([NH2+]CF)c1: N, 851.3
OC(=[OH+])c1cccc(NCF)c1: O, 836.4

## CSc1cccnc1O

CSc1ccc[nH+]c1O: N, 932.4
C[SH+]c1cccnc1O: S, 843.0
CSc1cccnc1[OH2+]: O, 770.4